# Bonds broken and formed, calculated (isolated molecules, 298.15 K, bond dissociation enthalpies in kcal/mol, machine-learned potential, ±0.5 kcal/mol)

CSN1CC(C=O)CC1=O + ClCl (chlorine) → CSN1CC(C=O)C(Cl)C1=O + Cl (hydrogen chloride); broken C-H in CSN1CC(C=O)CC1=O 95.6, Cl-Cl in ClCl (chlorine) 57.8; formed C-Cl in CSN1CC(C=O)C(Cl)C1=O 76.4, H-Cl in Cl (hydrogen chloride) 103.0; ΔH 153.4 - 179.4 = -26.0 kcal/mol